## Computed conformers (isolated molecules, atoms numbered as in the SMILES, hydrogens last, from a machine-learned potential, ±0.4 kJ/mol)

### CO/C=C\[C@@H](O)S

conformer: shape | energy above the lowest (kJ/mol)
- 1: C1-O2-C3-C4 166°; C3-C4-C5-O6 -35°; C4-C5-O6-H14 47°; C4-C5-S7-H15 172° | 0.00
- 2: C1-O2-C3-C4 159°; C3-C4-C5-O6 -35°; C4-C5-O6-H14 45°; C4-C5-S7-H15 -45° | 2.51
- 3: C1-O2-C3-C4 165°; C3-C4-C5-O6 -37°; C4-C5-O6-H14 46°; C4-C5-S7-H15 -47° | 2.58
- 4: C1-O2-C3-C4 175°; C3-C4-C5-O6 137°; C4-C5-O6-H14 169°; C4-C5-S7-H15 -55° | 3.30
- 5: C1-O2-C3-C4 169°; C3-C4-C5-O6 124°; C4-C5-O6-H14 -57°; C4-C5-S7-H15 -179° | 11.05

### N#CC/C=C/C=N/c1ccc(C#N)cc1

- 1: C2-C3-C4-C5 124°; C4-C5-C6-N7 -179°; C6-N7-C8-C9 47° | 0.00
- 2: C2-C3-C4-C5 0°; C4-C5-C6-N7 1°; C6-N7-C8-C9 90° | 9.67
- 3: C2-C3-C4-C5 124°; C4-C5-C6-N7 -11°; C6-N7-C8-C9 138° | 10.34

### C=CC[C@@H](C=C)C[C@@H](C=C)C(N)=O

- 1: C1-C2-C3-C4 -125°; C2-C3-C4-C5 -74°; C3-C4-C5-C6 122°; C3-C4-C7-C8 57°; C4-C7-C8-C9 66° | 0.00
- 2: C1-C2-C3-C4 -115°; C2-C3-C4-C5 -62°; C3-C4-C5-C6 -114°; C3-C4-C7-C8 172°; C4-C7-C8-C9 176° | 3.23
- 3: C1-C2-C3-C4 115°; C2-C3-C4-C5 -71°; C3-C4-C5-C6 123°; C3-C4-C7-C8 57°; C4-C7-C8-C9 59° | 3.75
- 4: C1-C2-C3-C4 119°; C2-C3-C4-C5 63°; C3-C4-C5-C6 -128°; C3-C4-C7-C8 175°; C4-C7-C8-C9 166° | 3.86
- 5: C1-C2-C3-C4 -132°; C2-C3-C4-C5 65°; C3-C4-C5-C6 18°; C3-C4-C7-C8 179°; C4-C7-C8-C9 -178° | 5.29